Calculated isomers of C10H11NO3 (isolated molecules, 298.15 K, machine-learned potential, ±1 kJ/mol)

isomer                                   enthalpy above the lowest of these (kJ/mol)
O=[N+]([O-])[C@@H]1C[C@@H](c2ccccc2)CO1  0.0
O=[N+]([O-])[C@@H]1C[C@H](c2ccccc2)CO1   2.0